# Bond lengths and angles (calculated, isolated molecules, atoms numbered as in the SMILES, hydrogens last)

## COC(=O)C[C@@H](N)CC#N

bond: length (Å)
C1-O2: 1.434
O2-C3: 1.338
C3=O4: 1.206
C3-C5: 1.506
C5-C6: 1.519
C6-N7: 1.456
C6-C8: 1.530
C8-C9: 1.462
C9#N10: 1.156

angle: value (degrees)
C1-O2-C3: 114.6
O2-C3-O4: 123.5
O2-C3-C5: 111.0
O4-C3-C5: 125.5
C3-C5-C6: 112.8
C5-C6-N7: 109.5
C5-C6-C8: 108.6
N7-C6-C8: 108.8
C6-C8-C9: 111.3
C8-C9-N10: 177.6

## COC(=O)C[C@@H](N)CC(=O)O

bond: length (Å)
C1-O2: 1.432
O2-C3: 1.341
C3=O4: 1.206
C3-C5: 1.505
C5-C6: 1.520
C6-N7: 1.459
C6-C8: 1.520
C8-C9: 1.502
C9=O10: 1.204
C9-O11: 1.348

angle: value (degrees)
C1-O2-C3: 114.6
O2-C3-O4: 123.3
O2-C3-C5: 110.9
O4-C3-C5: 125.8
C3-C5-C6: 113.5
C5-C6-N7: 109.3
C5-C6-C8: 108.6
N7-C6-C8: 109.2
C6-C8-C9: 113.5
C8-C9-O10: 126.2
C8-C9-O11: 111.4
O10-C9-O11: 122.4